Computed reaction enthalpies from bond strengths (gas phase, 298.15 K, bond dissociation enthalpies in kcal/mol, ±0.6 kcal/mol)

C=Cc1ccc(CO)o1 + ClCl (chlorine) → Cl (hydrogen chloride) + C=Cc1cc(Cl)c(CO)o1; broken H-C in C=Cc1ccc(CO)o1 120.0, Cl-Cl in ClCl (chlorine) 57.8; formed H-Cl in Cl (hydrogen chloride) 103.0, C-Cl in C=Cc1cc(Cl)c(CO)o1 101.3; ΔH 177.8 - 204.3 = -26.5 kcal/mol

Sc1nc(Cc2ccccc2)c[nH]1 + OO (hydrogen peroxide) → OCc1c[nH]c(S)n1 + Oc1ccccc1 (phenol); broken C-C in Sc1nc(Cc2ccccc2)c[nH]1 91.1, O-O in OO (hydrogen peroxide) 50.1; formed C-O in OCc1c[nH]c(S)n1 82.8, C-O in Oc1ccccc1 (phenol) 111.3; ΔH 141.2 - 194.1 = -52.9 kcal/mol